## Vibrations (calculated, isolated molecules, harmonic)

### C[S@](=O)CC1CC1, C5H10OS

Harmonic vibrations (cm^-1): 63, 87, 139, 209, 255, 302, 347, 392, 423, 698, 706, 782, 804, 845, 889, 932, 948, 974, 1005, 1050, 1078, 1096, 1127, 1147, 1203, 1225, 1243, 1267, 1331, 1414, 1446, 1456, 1475, 1476, 1520, 3028, 3042, 3094, 3145, 3147, 3150, 3158, 3186, 3232, 3245
Zero-point energy: 89.8 kcal/mol
Entropy at 298.15 K (vibrations below 60 cm^-1 counted as 60): 376.3 J/(mol K)
Rotational constants (GHz): 5.073, 1.212, 1.118

### CC[C@H]1O[C@@]2(O)NCCC[C@]2(C(=O)Nc2nn[nH]n2)[C@H]1C(=O)OC, C13H20N6O5

Harmonic vibrations (cm^-1): 17, 26, 45, 64, 79, 89, 92, 113, 129, 147, 159, 175, 184, 193, 212, 230, 250, 263, 278, 305, 331, 343, 360, 364, 372, 389, 401, 422, 444, 502, 516, 551, 564, 576, 616, 638, 692, 718, 728, 743, 753, 770, 792, 796, 812, 844, 860, 870, 873, 912, 934, 946, 960, 985, 1004, 1021, 1032, 1042, 1049, 1064, 1080, 1094, 1104, 1123, 1149, 1150, 1159, 1184, 1184, 1185, 1196, 1219, 1223, 1238, 1252, 1265, 1271, 1277, 1303, 1311, 1327, 1334, 1345, 1353, 1364, 1374, 1386, 1400, 1411, 1417, 1422, 1477, 1482, 1488, 1490, 1495, 1498, 1504, 1504, 1508, 1510, 1517, 1584, 1615, 1752, 1769, 3036, 3041, 3047, 3052, 3060, 3061, 3064, 3070, 3087, 3096, 3112, 3115, 3116, 3140, 3156, 3187, 3449, 3533, 3668, 3798
Zero-point energy: 225.6 kcal/mol
Entropy at 298.15 K (vibrations below 60 cm^-1 counted as 60): 643.1 J/(mol K)
Rotational constants (GHz): 0.293, 0.222, 0.175

### CC[C@H]1O[C@@]2(O)NCCC[C@]2(C(=O)Nc2nn[nH]n2)[C@@H]1C(=O)OC, C13H20N6O5

Harmonic vibrations (cm^-1): 22, 24, 29, 50, 64, 78, 100, 111, 133, 146, 160, 171, 185, 192, 216, 228, 245, 264, 295, 311, 348, 352, 359, 377, 391, 406, 411, 426, 458, 523, 547, 564, 570, 628, 662, 678, 699, 715, 721, 761, 770, 787, 802, 804, 828, 856, 869, 873, 912, 918, 925, 950, 961, 986, 995, 1022, 1028, 1056, 1066, 1080, 1084, 1108, 1126, 1138, 1147, 1158, 1166, 1178, 1183, 1185, 1186, 1191, 1219, 1231, 1242, 1256, 1269, 1288, 1289, 1315, 1323, 1337, 1344, 1364, 1366, 1380, 1390, 1403, 1422, 1437, 1465, 1472, 1481, 1484, 1491, 1498, 1498, 1500, 1506, 1511, 1516, 1517, 1579, 1622, 1752, 1756, 3032, 3036, 3044, 3046, 3050, 3056, 3070, 3088, 3096, 3105, 3111, 3113, 3125, 3127, 3154, 3188, 3304, 3513, 3614, 3668
Zero-point energy: 225.9 kcal/mol
Entropy at 298.15 K (vibrations below 60 cm^-1 counted as 60): 641.7 J/(mol K)
Rotational constants (GHz): 0.390, 0.177, 0.158

### CS(=O)(=O)c1cc2nnsc2c(NC(=O)c2noc(Cl)n2)c1S, C10H6ClN5O4S3

Harmonic vibrations (cm^-1): 21, 28, 41, 62, 66, 83, 105, 131, 141, 163, 176, 211, 221, 232, 246, 267, 278, 308, 314, 337, 344, 347, 366, 378, 389, 449, 494, 515, 542, 551, 574, 590, 599, 626, 634, 652, 669, 676, 710, 715, 752, 779, 797, 850, 886, 928, 931, 940, 972, 982, 988, 1008, 1034, 1096, 1133, 1159, 1178, 1217, 1247, 1291, 1324, 1354, 1366, 1371, 1374, 1408, 1448, 1458, 1465, 1524, 1553, 1570, 1593, 1626, 1769, 2646, 3056, 3163, 3175, 3225, 3529
Zero-point energy: 107.8 kcal/mol
Entropy at 298.15 K (vibrations below 60 cm^-1 counted as 60): 624.5 J/(mol K)
Rotational constants (GHz): 0.297, 0.111, 0.085

### CS(=O)(=O)c1cc2cccc(CN)c2[nH]1, C10H12N2O2S

Harmonic vibrations (cm^-1): 38, 67, 94, 104, 147, 188, 201, 221, 257, 276, 308, 318, 336, 365, 418, 486, 502, 523, 547, 567, 590, 612, 632, 695, 708, 760, 778, 792, 838, 873, 877, 916, 960, 975, 978, 980, 989, 1034, 1074, 1090, 1124, 1175, 1178, 1187, 1211, 1268, 1301, 1328, 1352, 1354, 1383, 1388, 1420, 1439, 1459, 1460, 1462, 1512, 1522, 1561, 1638, 1656, 1660, 3010, 3053, 3060, 3165, 3172, 3178, 3190, 3206, 3262, 3501, 3580, 3590
Zero-point energy: 134.5 kcal/mol
Entropy at 298.15 K (vibrations below 60 cm^-1 counted as 60): 484.7 J/(mol K)
Rotational constants (GHz): 1.017, 0.360, 0.286

### CC(C)[C@H](Cl)CCC(=O)O, C7H13ClO2

Harmonic vibrations (cm^-1): 37, 44, 73, 96, 192, 213, 228, 233, 255, 296, 323, 391, 428, 481, 520, 576, 626, 658, 693, 825, 831, 890, 935, 970, 982, 999, 1022, 1100, 1131, 1151, 1182, 1209, 1227, 1247, 1297, 1323, 1337, 1359, 1382, 1407, 1421, 1429, 1432, 1467, 1474, 1494, 1504, 1514, 1518, 1810, 3037, 3038, 3047, 3060, 3064, 3102, 3107, 3108, 3116, 3118, 3120, 3124, 3772
Zero-point energy: 123.0 kcal/mol
Entropy at 298.15 K (vibrations below 60 cm^-1 counted as 60): 448.4 J/(mol K)
Rotational constants (GHz): 1.606, 0.676, 0.549